Reaction energies, calculated (gas phase, 298.15 K, machine-learned potential, ±3 kJ/mol):

| reaction | type | reaction enthalpy (kJ/mol) |
| --- | --- | --- |
| C#Cc1oc(N)cc1C=C + O → C#Cc1oc(N)cc1C(C)O | addition of water to the C=C bond | -36 |
| C#Cc1oc(N)cc1C=C + O[N+](=O)[O-] → C#Cc1oc(N)c([N+](=O)[O-])c1C=C + O | nitration of the aromatic ring with nitric acid | -132 |
| C#Cc1oc(N)cc1C=C + Cl → C#Cc1oc(N)cc1CCCl | addition of hydrogen chloride to the C=C bond | -50 |
| C#Cc1oc(N)cc1C=C + ClCl → C#Cc1oc(N)c(Cl)c1C=C + Cl | chlorination of the aromatic ring | -110 |
| C#Cc1oc(N)cc1C=C + [H][H] → C=Cc1cc(N)oc1C=C | hydrogenation of the C#C bond to C=C | -182 |
| C#Cc1oc(N)cc1C=C + O → C#Cc1oc(N)cc1CCO | addition of water to the C=C bond | -27 |
| C#Cc1oc(N)cc1C=C + C=CC=C → C#Cc1oc(N)cc1C1CC=CCC1 | Diels-Alder reaction with 1,3-butadiene | -154 |
| C#Cc1oc(N)cc1C=C + Br → C#Cc1oc(N)cc1C(C)Br | addition of hydrogen bromide to the C=C bond | -66 |